Calculated positions (pm) and forces (nN, ±0.014), a distorted molecule. Atoms in the order of the SMILES, hydrogens last

N#CC/C=C/C=N\c1ccc(N)cc1

Energy above the relaxed shape: 102 zJ

atom x y z Fx Fy Fz
N1 -340.8 -29.4 -103.9 -0.109 -1.962 -1.811
C2 -349.6 54.9 -27.4 0.923 2.912 2.692
C3 -346.8 164.5 74.3 -3.611 -3.172 -1.362
C4 -221.0 194.1 134.7 8.217 -0.576 0.148
C5 -97.9 136.5 104.1 -4.776 -2.034 -2.538
C6 28.6 170.0 162.1 -4.186 5.688 4.376
N7 142.7 126.2 147.2 4.086 -3.220 -1.778
C8 154.9 19.1 52.3 -0.101 0.079 0.721
C9 142.6 -114.2 94.8 0.903 0.572 -2.807
C10 160.6 -215.6 0.4 -0.434 -1.174 -1.157
C11 186.1 -189.9 -138.3 -0.204 2.155 3.226
N12 208.2 -293.8 -227.2 -0.409 0.025 -1.258
C13 197.9 -53.9 -173.9 -0.157 -0.511 -0.102
C14 179.7 50.0 -80.2 0.910 -2.816 -0.662
H15 -418.1 132.4 151.5 -0.009 0.344 -0.110
H16 -389.7 250.5 27.7 -0.534 1.189 -0.442
H17 -216.8 276.5 203.5 -0.463 0.370 0.594
H18 -97.6 54.1 27.3 -0.076 1.364 1.301
H19 20.5 253.6 237.5 0.011 -1.009 -0.976
H20 123.6 -135.2 196.8 -0.251 -0.392 1.167
H21 149.0 -321.7 29.4 0.214 1.150 -0.002
H22 187.6 -265.4 -323.8 0.164 -0.927 1.223
H23 162.6 -380.4 -199.3 0.239 0.628 -0.599
H24 223.1 -29.4 -277.2 -0.181 0.047 0.387
H25 198.7 149.7 -110.7 -0.166 1.265 -0.229